A distorted molecule, computed positions (Å) and forces (eV/Å, ±0.009). Atoms in the order of the SMILES, hydrogens last

## NC(=O)C[C@H](C(=O)O)c1cccs1

Energy above the relaxed shape: 1.738 eV

22
positions, forces
N -0.270 -3.692 0.654 4.278 -4.670 -2.183
C -0.724 -2.506 0.695 -1.612 5.347 1.974
O -1.800 -2.201 1.174 -1.842 -0.714 0.065
C 0.148 -1.289 0.475 3.278 -3.009 -1.642
C -0.600 -0.056 0.212 2.299 1.531 -1.827
C -1.445 -0.194 -1.025 0.744 -1.803 -2.180
O -1.228 -0.980 -1.967 -0.327 1.497 2.193
O -2.424 0.685 -1.065 -0.865 0.330 -0.195
C 0.457 1.128 -0.044 -2.954 0.901 2.926
C 0.395 2.311 0.790 5.404 -1.753 -6.513
C 1.519 3.213 0.269 -3.015 -0.541 2.532
C 2.152 2.728 -0.775 2.543 -1.100 -3.505
S 1.599 1.115 -1.318 0.006 1.568 1.091
H -0.875 -4.489 0.822 0.227 0.470 -0.060
H 0.660 -3.860 0.127 -2.457 0.215 1.373
H 0.899 -1.243 1.295 -0.787 0.304 -0.270
H 0.796 -1.571 -0.419 -0.552 0.757 0.733
H -1.187 0.206 1.032 -1.029 0.581 1.187
H -2.921 0.506 -1.884 0.245 0.127 0.272
H -0.151 2.481 1.611 -2.080 0.403 2.649
H 1.736 4.171 0.710 0.071 0.121 0.033
H 3.012 3.160 -1.406 -1.575 -0.562 1.347